Enthalpies of isomers, computed (isolated molecules, 298.15 K)

C9H14S (±0.2 kcal/mol)

isomer	enthalpy above the lowest of these (kcal/mol)
CC#C[C@H]1CC[C@H](SC)C1	0.0
CC#C[C@H]1CC[C@@H](SC)C1	0.6

C9H16F2N2O (±0.2 kcal/mol)

isomer	enthalpy above the lowest of these (kcal/mol)
NC[C@]12CO[C@H](C(F)F)C[C@H]1CCN2	0.0
NC[C@]12CO[C@@H](C(F)F)C[C@H]1CCN2	1.1
NC[C@]12CO[C@H](C(F)F)C[C@@H]1CCN2	3.5
NC[C@]12CO[C@@H](C(F)F)C[C@@H]1CCN2	7.0

C10H11NO4S (±0.7 kcal/mol)

isomer	enthalpy above the lowest of these (kcal/mol)
CC(=O)c1cc(C(N)=O)ccc1S(C)(=O)=O	0.0
C=Cc1cccc(S(=O)(=O)NCC(=O)O)c1	11.7
NS(=O)(=O)c1ccc(C=O)c2c1CCOC2	21.4
O=C(O)[C@H](O)Cc1c(S)cccc1/C=N/O	27.2
C#Cc1nc(O)c(C(=O)OCCOCC)s1	48.8
CS(=O)(=O)c1cc(C2CC2)cc([N+](=O)[O-])c1	93.1

C9H12O4 (±0.2 kcal/mol)

isomer	enthalpy above the lowest of these (kcal/mol)
C=C(C)COC(=O)/C=C/CC(=O)O	0.0
C=C(C)COC(=O)/C=C\CC(=O)O	0.2

C11H26N2OSi (±0.2 kcal/mol)

isomer	enthalpy above the lowest of these (kcal/mol)
CN(C)[C@H]1C[C@H](OCC[Si](C)(C)C)CN1	0.0
CN(C)[C@H]1C[C@@H](OCC[Si](C)(C)C)CN1	0.1

C13H16N4O2 (±0.3 kcal/mol)

isomer	enthalpy above the lowest of these (kcal/mol)
O=C[C@H]1[C@H]2CC[C@H]2NC[C@@H]1NC(=O)c1ccncn1	0.0
O=C[C@H]1[C@@H]2CC[C@H]2NC[C@H]1NC(=O)c1ccncn1	5.2
O=C[C@H]1[C@H]2CC[C@@H]2NC[C@@H]1NC(=O)c1ccncn1	5.9
O=C[C@H]1[C@H]2CC[C@@H]2NC[C@H]1NC(=O)c1ccncn1	6.6